Bonds broken and formed (calculated, gas phase, 298.15 K, bond dissociation enthalpies in kcal/mol, machine-learned potential, ±0.6 kcal/mol)

COCCCCCN + ammonia, N → NCCCN + CCOC: ΔH 8.2 kcal/mol
  broken: C-C in COCCCCCN 89.4, N-H in ammonia, N 107.2
  formed: C-N in NCCCN 85.9, C-H in CCOC 102.5

Cc1ccc(CC(=C=O)S(C)(=O)=O)cc1 + chloromethane, CCl → ethane, CC + CS(=O)(=O)C(=C=O)Cc1ccc(Cl)cc1: ΔH 0.5 kcal/mol
  broken: C-C in Cc1ccc(CC(=C=O)S(C)(=O)=O)cc1 103.8, C-Cl in chloromethane, CCl 83.6
  formed: C-C in ethane, CC 90.0, C-Cl in CS(=O)(=O)C(=C=O)Cc1ccc(Cl)cc1 96.9

CC(=O)OCC(=O)Nc1cccc(Br)c1 + hydrogen fluoride, F → Fc1cccc(Br)c1 + CC(=O)OCC(N)=O: ΔH 8.6 kcal/mol
  broken: C-N in CC(=O)OCC(=O)Nc1cccc(Br)c1 111.5, F-H in hydrogen fluoride, F 136.3
  formed: C-F in Fc1cccc(Br)c1 125.9, N-H in CC(=O)OCC(N)=O 113.3

COC(=O)CC=NCS(C)(=O)=O + hydrogen peroxide, OO → methyl hydroperoxide, COO + CS(=O)(=O)CN=CCC(=O)O: ΔH -2.7 kcal/mol
  broken: O-C in COC(=O)CC=NCS(C)(=O)=O 101.1, O-O in hydrogen peroxide, OO 50.1
  formed: O-O in methyl hydroperoxide, COO 44.1, C-O in CS(=O)(=O)CN=CCC(=O)O 109.8